Bond strengths (calculated, gas phase, 298.15 K, ±0.5 kcal/mol):

CC(C)(C)C1CCCC1S

| bond | radicals formed | bond dissociation enthalpy (kcal/mol) |
| --- | --- | --- |
| C-H | [CH2]C(C)(C)C1CCCC1S + [H] | 101.6 |
| C-H | CC(C)(C)C1C[CH]CC1S + [H] | 99.8 |
| C-H | CC(C)(C)C1CC[CH]C1S + [H] | 97.3 |
| C-H | CC(C)(C)C1[CH]CCC1S + [H] | 96.9 |
| C-H | CC(C)(C)[C]1CCCC1S + [H] | 94.1 |
| C-H | CC(C)(C)C1CCC[C]1S + [H] | 91.6 |
| S-H | CC(C)(C)C1CCCC1[S] + [H] | 86.8 |
| C-C | [CH3] + C[C](C)C1CCCC1S | 86.2 |
| C-C | C[C](C)C + SC1[CH]CCC1 | 82.1 |
| C-S | CC(C)(C)C1[CH]CCC1 + [SH] | 71.9 |

CC#CC=CC=NC(C)=O

| bond | radicals formed | bond dissociation enthalpy (kcal/mol) |
| --- | --- | --- |
| C-C | [C]#CC + [CH]=CC=NC(C)=O | 140.1 |
| C-C | [CH3] + [C]#CC=CC=NC(C)=O | 125.1 |
| C-H | CC#CC=[C]C=NC(C)=O + [H] | 109.7 |
| C-C | [CH]=CC#CC + [CH]=NC(C)=O | 109.2 |
| C-H | CC#C[C]=CC=NC(C)=O + [H] | 101.3 |
| C-H | [CH2]C(=O)N=CC=CC#CC + [H] | 96.7 |
| C-H | CC#CC=C[C]=NC(C)=O + [H] | 94.6 |
| C-H | [CH2]C#CC=CC=NC(C)=O + [H] | 86.5 |
| C-N | CC#CC=CC=[N] + C[C]=O | 77.9 |
| C-C | CC#CC=CC=N[C]=O + [CH3] | 62.8 |

COP(=O)(OC)c1ccc(C=O)cc1

| bond | radicals formed | bond dissociation enthalpy (kcal/mol) |
| --- | --- | --- |
| C-H | COP(=O)(OC)c1c[c]c(C=O)cc1 + [H] | 113.5 |
| C-H | COP(=O)(OC)c1[c]cc(C=O)cc1 + [H] | 113.4 |
| O-P | C[O] + CO[P](=O)c1ccc(C=O)cc1 | 109.6 |
| C-P | CO[P](=O)OC + O=Cc1cc[c]cc1 | 102.9 |
| C-H | [CH2]OP(=O)(OC)c1ccc(C=O)cc1 + [H] | 99.4 |
| C-C | COP(=O)(OC)c1cc[c]cc1 + [CH]=O | 98.3 |
| C-H | COP(=O)(OC)c1ccc([C]=O)cc1 + [H] | 91.2 |
| C-O | [CH3] + COP([O])(=O)c1ccc(C=O)cc1 | 91.1 |

Cc1ccc(CN)nc1

| bond | radicals formed | bond dissociation enthalpy (kcal/mol) |
| --- | --- | --- |
| C-H | Cc1c[c]c(CN)nc1 + [H] | 112.6 |
| C-H | Cc1[c]cc(CN)nc1 + [H] | 111.6 |
| C-H | Cc1[c]nc(CN)cc1 + [H] | 106.6 |
| C-C | [CH3] + NCc1cc[c]cn1 | 104.2 |
| N-H | Cc1ccc(C[NH])nc1 + [H] | 99.7 |
| C-C | Cc1cc[c]nc1 + [CH2]N | 92.3 |
| C-H | [CH2]c1ccc(CN)nc1 + [H] | 90.0 |
| C-H | Cc1ccc([CH]N)nc1 + [H] | 77.0 |
| C-N | [CH2]c1ccc(C)cn1 + [NH2] | 74.7 |

Nc1ccncc1C(=O)O

| bond | radicals formed | bond dissociation enthalpy (kcal/mol) |
| --- | --- | --- |
| C-H | Nc1[c]cncc1C(=O)O + [H] | 114.1 |
| C-N | [NH2] + O=C(O)c1[c]ccnc1 | 112.0 |
| C-C | Nc1[c]cncc1 + O=[C]O | 111.6 |
| O-H | Nc1ccncc1C([O])=O + [H] | 111.5 |
| C-O | Nc1ccncc1[C]=O + [OH] | 109.5 |
| C-H | Nc1c[c]ncc1C(=O)O + [H] | 107.8 |
| C-H | Nc1ccn[c]c1C(=O)O + [H] | 107.4 |
| N-H | [NH]c1ccncc1C(=O)O + [H] | 100.5 |

COC(=O)N1CCC(OC)C1

| bond | radicals formed | bond dissociation enthalpy (kcal/mol) |
| --- | --- | --- |
| C-H | COC(=O)N1C[CH]C(OC)C1 + [H] | 100.3 |
| C-H | [CH2]OC(=O)N1CCC(OC)C1 + [H] | 99.2 |
| C-O | C[O] + COC1CCN([C]=O)C1 | 99.1 |
| C-N | CO[C]=O + COC1CC[N]C1 | 97.4 |
| C-H | CO[C]1CCN(C(=O)OC)C1 + [H] | 96.2 |
| C-H | [CH2]OC1CCN(C(=O)OC)C1 + [H] | 96.1 |
| C-H | COC(=O)N1[CH]CC(OC)C1 + [H] | 93.2 |
| C-H | COC(=O)N1[CH]C(OC)CC1 + [H] | 91.5 |
| C-O | COC(=O)N1C[CH]CC1 + C[O] | 86.3 |
| C-O | [CH3] + COC1CCN(C([O])=O)C1 | 86.2 |
| C-O | COC(=O)N1CCC([O])C1 + [CH3] | 84.2 |